## Bond lengths and angles, computed (isolated molecules, atoms numbered as in the SMILES, hydrogens last)

### CO/C(CS)=N\CCCO

{"bond": "C1-O2", "length_angstrom": 1.425}
{"bond": "O2-C3", "length_angstrom": 1.353}
{"bond": "C3-C4", "length_angstrom": 1.498}
{"bond": "C4-S5", "length_angstrom": 1.823}
{"bond": "C3=N6", "length_angstrom": 1.270}
{"bond": "N6-C7", "length_angstrom": 1.461}
{"bond": "C7-C8", "length_angstrom": 1.529}
{"bond": "C8-C9", "length_angstrom": 1.521}
{"bond": "C9-O10", "length_angstrom": 1.420}

{"angle": "C1-O2-C3", "value_degrees": 119.4}
{"angle": "O2-C3-C4", "value_degrees": 120.2}
{"angle": "O2-C3-N6", "value_degrees": 121.2}
{"angle": "C4-C3-N6", "value_degrees": 118.4}
{"angle": "C3-C4-S5", "value_degrees": 110.2}
{"angle": "C3-N6-C7", "value_degrees": 118.2}
{"angle": "N6-C7-C8", "value_degrees": 109.7}
{"angle": "C7-C8-C9", "value_degrees": 113.3}
{"angle": "C8-C9-O10", "value_degrees": 113.3}

### N#Cc1ccc(CC[C@@H](Br)C2CCC2)cc1

{"bond": "N1#C2", "length_angstrom": 1.158}
{"bond": "C2-C3", "length_angstrom": 1.434}
{"bond": "C3:C4", "length_angstrom": 1.395}
{"bond": "C4:C5", "length_angstrom": 1.388}
{"bond": "C5:C6", "length_angstrom": 1.395}
{"bond": "C6-C7", "length_angstrom": 1.504}
{"bond": "C7-C8", "length_angstrom": 1.531}
{"bond": "C8-C9", "length_angstrom": 1.515}
{"bond": "C9-Br10", "length_angstrom": 1.968}
{"bond": "C9-C11", "length_angstrom": 1.504}
{"bond": "C11-C12", "length_angstrom": 1.542}
{"bond": "C12-C13", "length_angstrom": 1.545}
{"bond": "C13-C14", "length_angstrom": 1.544}
{"bond": "C6:C15", "length_angstrom": 1.397}
{"bond": "C15:C16", "length_angstrom": 1.386}
{"bond": "C16:C3", "length_angstrom": 1.397}
{"bond": "C14-C11", "length_angstrom": 1.551}

{"angle": "N1-C2-C3", "value_degrees": 179.9}
{"angle": "C2-C3-C4", "value_degrees": 120.0}
{"angle": "C2-C3-C16", "value_degrees": 119.9}
{"angle": "C4-C3-C16", "value_degrees": 120.1}
{"angle": "C3-C4-C5", "value_degrees": 119.7}
{"angle": "C4-C5-C6", "value_degrees": 120.9}
{"angle": "C5-C6-C7", "value_degrees": 121.0}
{"angle": "C5-C6-C15", "value_degrees": 118.7}
{"angle": "C7-C6-C15", "value_degrees": 120.3}
{"angle": "C6-C7-C8", "value_degrees": 112.1}
{"angle": "C7-C8-C9", "value_degrees": 114.8}
{"angle": "C8-C9-Br10", "value_degrees": 110.1}
{"angle": "C8-C9-C11", "value_degrees": 113.0}
{"angle": "Br10-C9-C11", "value_degrees": 108.8}